Calculated conformers (gas phase, atoms numbered as in the SMILES, hydrogens last, ±0.1 kcal/mol):

COC=C=Cc1ccccc1

conformer,shape,ΔE (kcal/mol)
1,C1-O2-C3-C4 1°; C4-C5-C6-C7 179°,0.00
2,C1-O2-C3-C4 -162°; C4-C5-C6-C7 4°,3.80
3,C1-O2-C3-C4 -157°; C4-C5-C6-C7 179°,3.82

COC=C=Cc1ccco1

conformer,shape,ΔE (kcal/mol)
1,C1-O2-C3-C4 -2°; C4-C5-C6-C7 179°,0.00
2,C1-O2-C3-C4 -1°; C4-C5-C6-C7 -1°,0.26
3,C1-O2-C3-C4 -174°; C4-C5-C6-C7 1°,4.16

18
COC=C=Cc1ccco1 conformer 1, 0.00 kcal/mol
C 0.5950 -2.0004 2.3203
O -0.8034 -2.2268 2.2697
C -1.5012 -1.2461 1.6357
C -1.0028 -0.1467 1.1237
C -0.5347 0.9567 0.5807
C -0.0719 1.0754 -0.7858
C 0.4172 2.1404 -1.4824
C 0.7125 1.6611 -2.7957
C 0.3827 0.3464 -2.7936
O -0.0962 -0.0300 -1.5791
H 1.0260 -2.8596 2.8224
H 0.8168 -1.0890 2.8778
H 1.0036 -1.9069 1.3127
H -2.5571 -1.4710 1.5932
H -0.4705 1.8686 1.1645
H 0.5448 3.1378 -1.1005
H 1.1150 2.2153 -3.6241
H 0.4242 -0.4250 -3.5397

18
COC=C=Cc1ccco1 conformer 2, 0.26 kcal/mol
C -0.1926 2.6401 -1.6423
O -1.3376 2.0015 -2.1824
C -1.3480 0.6511 -2.0214
C -0.4179 -0.0701 -1.4422
C 0.4710 -0.8323 -0.8425
C 0.4499 -1.1410 0.5746
C -0.3636 -0.7940 1.6113
C 0.1674 -1.4369 2.7701
C 1.2605 -2.1232 2.3535
O 1.4503 -1.9559 1.0194
H -0.3251 3.7023 -1.8156
H 0.7129 2.2879 -2.1387
H -0.1094 2.4400 -0.5726
H -2.2387 0.2060 -2.4416
H 1.2882 -1.2715 -1.4045
H -1.2312 -0.1619 1.5447
H -0.2119 -1.3944 3.7753
H 1.9757 -2.7477 2.8550

18
COC=C=Cc1ccco1 conformer 3, 4.16 kcal/mol
C 3.7719 1.3854 -0.2589
O 2.6357 0.7406 -0.8096
C 1.4559 1.3236 -0.4432
C 0.2894 0.8132 -0.7442
C -0.9055 0.3495 -1.0347
C -1.6573 -0.5562 -0.1877
C -1.4257 -1.1416 1.0204
C -2.5723 -1.9431 1.3042
C -3.4126 -1.7856 0.2511
O -2.8742 -0.9447 -0.6687
H 4.6405 0.8614 -0.6426
H 3.7658 1.3280 0.8310
H 3.8152 2.4318 -0.5669
H 1.5335 2.2555 0.1080
H -1.3885 0.6330 -1.9637
H -0.5423 -1.0134 1.6201
H -2.7478 -2.5544 2.1711
H -4.3817 -2.1829 0.0144

COCC=C=CBr

conformer,shape,ΔE (kcal/mol)
1,C1-O2-C3-C4 -72°; O2-C3-C4-C5 118°,0.00
2,C1-O2-C3-C4 -71°; O2-C3-C4-C5 124°,0.31
3,C1-O2-C3-C4 178°; O2-C3-C4-C5 129°,0.71
4,C1-O2-C3-C4 74°; O2-C3-C4-C5 116°,1.75

14
COCC=C=CBr conformer 1, 0.00 kcal/mol
C -0.4128 1.8705 -0.6205
O -0.9090 0.8688 -1.4864
C -1.0218 -0.3835 -0.8486
C 0.3294 -0.9992 -0.5873
C 0.7741 -1.2534 0.6162
C 1.1783 -1.4747 1.8326
Br 2.1037 -0.1467 2.8213
H -1.0660 1.9898 0.2492
H 0.5962 1.6406 -0.2709
H -0.3957 2.7955 -1.1883
H -1.5741 -0.2931 0.0920
H -1.5888 -1.0151 -1.5307
H 0.9533 -1.2030 -1.4504
H 1.0332 -2.3963 2.3718

14
COCC=C=CBr conformer 2, 0.31 kcal/mol
C 0.2108 -0.5652 -2.0718
O 0.3801 -1.5977 -1.1230
C -0.1705 -1.2678 0.1326
C 0.6321 -0.2069 0.8402
C 0.1231 0.9203 1.2668
C -0.4058 2.0323 1.6867
Br -1.1474 2.1948 3.4235
H 0.7295 0.3481 -1.7716
H -0.8499 -0.3369 -2.2129
H 0.6284 -0.9242 -3.0073
H -1.2095 -0.9396 0.0292
H -0.1501 -2.1871 0.7158
H 1.6878 -0.4088 0.9858
H -0.4587 2.9387 1.1059

14
COCC=C=CBr conformer 3, 0.71 kcal/mol
C 0.9535 2.2715 1.0468
O 1.0860 1.1726 0.1735
C -0.1548 0.5384 -0.0381
C 0.0499 -0.5790 -1.0126
C -0.3537 -1.8034 -0.7928
C -0.7738 -3.0127 -0.5651
Br -2.5233 -3.5653 -1.0435
H 0.5797 1.9547 2.0248
H 0.2703 3.0212 0.6362
H 1.9393 2.7105 1.1648
H -0.5639 0.1541 0.9017
H -0.8735 1.2579 -0.4519
H 0.5498 -0.3331 -1.9423
H -0.1854 -3.7875 -0.1015

14
COCC=C=CBr conformer 4, 1.75 kcal/mol
C -1.2676 -2.1296 -0.1180
O -0.3396 -1.4386 -0.9243
C -0.4538 -0.0361 -0.8166
C 0.0871 0.4982 0.4849
C 1.1129 1.3078 0.5426
C 2.1271 2.1214 0.5770
Br 1.8998 4.0017 0.4959
H -2.2916 -1.8161 -0.3437
H -1.1590 -3.1860 -0.3435
H -1.0789 -1.9775 0.9476
H 0.1099 0.3856 -1.6447
H -1.5050 0.2590 -0.9209
H -0.3971 0.1999 1.4078
H 3.1559 1.8102 0.6560

COCC=C=CC(F)(F)F

conformer,shape,ΔE (kcal/mol)
1,C1-O2-C3-C4 -72°; O2-C3-C4-C5 124°; C5-C6-C7-F8 -120°,0.00
2,C1-O2-C3-C4 -80°; O2-C3-C4-C5 -7°; C5-C6-C7-F8 0°,0.52
3,C1-O2-C3-C4 177°; O2-C3-C4-C5 128°; C5-C6-C7-F8 -122°,0.66
4,C1-O2-C3-C4 -73°; O2-C3-C4-C5 -116°; C5-C6-C7-F8 120°,1.37

17
COCC=C=CC(F)(F)F conformer 1, 0.00 kcal/mol
C -1.1450 2.5161 -0.7285
O 0.2655 2.5807 -0.6842
C 0.8618 1.3047 -0.7035
C 0.6787 0.5741 0.6028
C 0.1221 -0.6019 0.6913
C -0.4244 -1.7876 0.7453
C 0.3759 -3.0418 0.6115
F -0.0446 -3.7681 -0.4338
F 0.2400 -3.8170 1.6958
F 1.6752 -2.8098 0.4425
H -1.5527 2.0020 0.1448
H -1.5079 3.5389 -0.7443
H -1.4815 1.9974 -1.6311
H 1.9236 1.4732 -0.8751
H 0.4656 0.6996 -1.5248
H 1.0341 1.0677 1.4998
H -1.4866 -1.9282 0.8914

17
COCC=C=CC(F)(F)F conformer 2, 0.52 kcal/mol
C 0.4432 -1.0867 1.7046
O 1.1319 0.1476 1.6242
C 0.2681 1.2484 1.6403
C -0.3773 1.5406 0.3068
C -0.0738 0.9240 -0.8007
C 0.2284 0.2867 -1.9000
C -0.5012 -0.9408 -2.3365
F -1.4629 -1.2998 -1.4853
F -1.0717 -0.7643 -3.5359
F 0.3347 -1.9813 -2.4591
H -0.1023 -1.1603 2.6498
H -0.2580 -1.2156 0.8784
H 1.1937 -1.8694 1.6613
H 0.8633 2.1138 1.9346
H -0.5188 1.1171 2.3930
H -1.1219 2.3286 0.2807
H 1.0246 0.6115 -2.5560

17
COCC=C=CC(F)(F)F conformer 3, 0.66 kcal/mol
C 2.9577 0.4547 -1.4102
O 1.9511 0.8174 -0.4913
C 1.3151 -0.3194 0.0428
C 0.3098 0.1435 1.0512
C -0.9389 -0.2316 1.0404
C -2.1844 -0.6250 1.0295
C -3.2540 0.1272 0.3077
F -4.2283 0.4997 1.1492
F -2.7991 1.2229 -0.2925
F -3.8309 -0.6388 -0.6293
H 3.4122 1.3731 -1.7678
H 2.5377 -0.0942 -2.2578
H 3.7216 -0.1657 -0.9320
H 0.8256 -0.9023 -0.7441
H 2.0562 -0.9642 0.5326
H 0.6594 0.8183 1.8230
H -2.5109 -1.5156 1.5484

17
COCC=C=CC(F)(F)F conformer 4, 1.37 kcal/mol
C -1.0111 -1.5720 -2.6656
O -1.2539 -0.3064 -2.0916
C -0.1416 0.2034 -1.3913
C 0.0988 -0.5018 -0.0794
C 0.0078 0.1082 1.0693
C -0.0801 0.7417 2.2087
C 1.0911 1.4293 2.8302
F 0.8514 2.7383 2.9900
F 1.3482 0.9353 4.0490
F 2.2018 1.3104 2.1059
H -1.8878 -1.8268 -3.2529
H -0.8613 -2.3437 -1.9066
H -0.1344 -1.5435 -3.3198
H 0.7584 0.1258 -2.0124
H -0.3466 1.2546 -1.2065
H 0.3650 -1.5518 -0.0916
H -1.0057 0.7989 2.7646

COCC=C=C[C@H]1CO1

conformer,shape,ΔE (kcal/mol)
1,C1-O2-C3-C4 72°; O2-C3-C4-C5 -117°; C5-C6-C7-C8 153°,0.00
2,C1-O2-C3-C4 178°; O2-C3-C4-C5 122°; C5-C6-C7-C8 152°,0.63
3,C1-O2-C3-C4 71°; O2-C3-C4-C5 -118°; C5-C6-C7-C8 28°,1.44
4,C1-O2-C3-C4 -71°; O2-C3-C4-C5 120°; C5-C6-C7-C8 27°,1.57
5,C1-O2-C3-C4 -177°; O2-C3-C4-C5 -123°; C5-C6-C7-C8 24°,1.98

19
COCC=C=C[C@H]1CO1 conformer 1, 0.00 kcal/mol
C 0.5119 2.4708 -1.1992
O -0.5093 3.0015 -0.3818
C -1.4227 2.0120 0.0444
C -0.8244 1.0952 1.0799
C -0.6597 -0.1876 0.8879
C -0.4856 -1.4656 0.6596
C 0.7558 -2.0036 0.0649
C 1.1871 -3.3748 0.3398
O 0.5823 -3.0404 -0.9095
H 1.1187 1.7379 -0.6621
H 0.0895 1.9919 -2.0878
H 1.1399 3.3027 -1.5025
H -1.7778 1.4232 -0.8072
H -2.2647 2.5536 0.4720
H -0.5057 1.5478 2.0121
H -1.2638 -2.1794 0.9049
H 1.5091 -1.2695 -0.1955
H 0.5799 -3.9931 0.9894
H 2.2395 -3.6227 0.2905

19
COCC=C=C[C@H]1CO1 conformer 2, 0.63 kcal/mol
C 1.4966 2.0524 -2.7321
O 1.0589 1.9654 -1.3955
C 1.5398 0.7913 -0.7776
C 1.0777 0.7842 0.6462
C 0.3504 -0.1772 1.1513
C -0.3980 -1.1424 1.6237
C -1.8740 -1.0988 1.5651
C -2.6605 -2.3320 1.5131
O -2.5600 -1.5857 2.7258
H 2.5892 2.0806 -2.7898
H 1.1371 1.2029 -3.3207
H 1.0924 2.9711 -3.1461
H 1.1709 -0.0988 -1.2979
H 2.6367 0.7781 -0.8172
H 1.3690 1.6251 1.2645
H 0.0532 -2.0141 2.0838
H -2.2995 -0.1980 1.1398
H -2.1441 -3.2840 1.5192
H -3.6360 -2.3201 1.0444

19
COCC=C=C[C@H]1CO1 conformer 3, 1.44 kcal/mol
C 2.0106 -0.6781 -1.2276
O 2.3069 0.6974 -1.3374
C 1.1459 1.5011 -1.2951
C 0.5320 1.5427 0.0800
C -0.6697 1.0977 0.3382
C -1.8684 0.6227 0.5656
C -2.1110 -0.7943 0.9422
C -1.1097 -1.5790 1.6553
O -2.2578 -1.0712 2.3415
H 2.9529 -1.2124 -1.3002
H 1.5339 -0.9135 -0.2729
H 1.3481 -0.9994 -2.0374
H 1.4693 2.4987 -1.5869
H 0.4049 1.1454 -2.0181
H 1.1389 1.9509 0.8804
H -2.7314 1.2728 0.4839
H -2.8332 -1.3216 0.3288
H -1.0880 -2.6543 1.5354
H -0.1742 -1.1054 1.9246

19
COCC=C=C[C@H]1CO1 conformer 4, 1.57 kcal/mol
C 0.4887 1.4356 -2.8902
O 1.4312 0.4149 -2.6385
C 1.0127 -0.4566 -1.6101
C 1.0592 0.1951 -0.2525
C 0.0077 0.3350 0.5120
C -1.0567 0.4437 1.2665
C -1.4625 -0.5932 2.2507
C -0.4901 -1.4898 2.8639
O -1.0347 -0.3936 3.6050
H 0.8773 2.0313 -3.7105
H -0.4774 1.0095 -3.1781
H 0.3429 2.0745 -2.0164
H 0.0010 -0.8267 -1.8057
H 1.7039 -1.2976 -1.6388
H 2.0199 0.5712 0.0813
H -1.6797 1.3272 1.1890
H -2.4915 -0.9269 2.1762
H -0.8053 -2.4689 3.1997
H 0.5533 -1.3848 2.5964

COCC=C=CC=O

conformer,shape,ΔE (kcal/mol)
1,C1-O2-C3-C4 72°; O2-C3-C4-C5 -123°; C5-C6-C7-O8 -180°,0.00
2,C1-O2-C3-C4 72°; O2-C3-C4-C5 -122°; C5-C6-C7-O8 180°,0.03
3,C1-O2-C3-C4 -178°; O2-C3-C4-C5 -126°; C5-C6-C7-O8 180°,0.49
4,C1-O2-C3-C4 -176°; O2-C3-C4-C5 -124°; C5-C6-C7-O8 180°,0.54
5,C1-O2-C3-C4 180°; O2-C3-C4-C5 -3°; C5-C6-C7-O8 -180°,0.92

16
COCC=C=CC=O conformer 1, 0.00 kcal/mol
C -0.5779 0.7030 -2.1103
O -0.8636 -0.6804 -2.1012
C -0.1621 -1.3685 -1.0923
C -0.7014 -1.0604 0.2831
C 0.0337 -0.5815 1.2484
C 0.7896 -0.0591 2.1890
C 0.9039 1.4042 2.3160
O 1.5846 1.9492 3.1534
H 0.4955 0.8771 -2.2306
H -1.1085 1.1295 -2.9558
H -0.9123 1.1902 -1.1915
H -0.2957 -2.4276 -1.3055
H 0.9062 -1.1337 -1.1310
H -1.7536 -1.2559 0.4566
H 1.3430 -0.6706 2.8894
H 0.3184 1.9842 1.5824

16
COCC=C=CC=O conformer 2, 0.03 kcal/mol
C -0.9249 -2.1022 -1.3124
O -0.8780 -2.3009 0.0857
C -0.0445 -1.3691 0.7336
C -0.6574 0.0092 0.7717
C -0.0805 1.0633 0.2636
C 0.5497 2.1191 -0.2021
C 1.4501 2.8907 0.6731
O 2.0616 3.8662 0.3035
H -1.3477 -1.1279 -1.5676
H 0.0755 -2.1768 -1.7490
H -1.5553 -2.8853 -1.7213
H 0.9376 -1.3223 0.2526
H 0.0813 -1.7374 1.7504
H -1.6325 0.1039 1.2356
H 0.4314 2.4555 -1.2238
H 1.5336 2.5141 1.7063

16
COCC=C=CC=O conformer 3, 0.49 kcal/mol
C 2.1238 0.9149 2.0122
O 1.4135 1.0461 0.8004
C 1.0994 -0.2140 0.2552
C 0.3870 0.0080 -1.0435
C -0.7791 -0.5098 -1.3147
C -1.9774 -0.9933 -1.5552
C -3.1736 -0.2033 -1.2113
O -4.3027 -0.5883 -1.4095
H 3.0612 0.3709 1.8626
H 2.3429 1.9171 2.3665
H 1.5273 0.3886 2.7629
H 2.0208 -0.7833 0.0786
H 0.4705 -0.7919 0.9402
H 0.8852 0.6242 -1.7825
H -2.1289 -1.9640 -2.0090
H -2.9698 0.7783 -0.7528

16
COCC=C=CC=O conformer 4, 0.54 kcal/mol
C 0.0956 0.5613 3.1537
O 0.1890 1.0581 1.8368
C 0.3976 0.0157 0.9128
C 0.5815 0.6250 -0.4432
C -0.1527 0.3084 -1.4739
C -0.8608 -0.0607 -2.5180
C -0.4086 -1.1833 -3.3586
O -1.0147 -1.5755 -4.3286
H -0.0764 1.4114 3.8061
H -0.7356 -0.1431 3.2516
H 1.0203 0.0578 3.4511
H -0.4492 -0.6781 0.9077
H 1.2982 -0.5491 1.1859
H 1.3608 1.3703 -0.5497
H -1.7814 0.4364 -2.7938
H 0.5365 -1.6545 -3.0401